Calculated positions (pm) and forces (nN, ±0.014), distorted molecules. Atoms in the order of the SMILES, hydrogens last

ClC[C@@H](c1ccccc1)c1ccncc1:

Energy above the relaxed shape: 284 zJ

Cl1: at (-81.2, 282.1, 229.2); force (0.014, 0.696, 0.394)
C2: at (-130.9, 147.0, 131.0); force (-1.307, -1.499, -4.378)
C3: at (-16.7, 46.3, 106.6); force (-2.627, 2.349, -5.699)
C4: at (-75.1, -77.4, 36.6); force (0.796, 1.849, -3.520)
C5: at (-92.9, -77.8, -106.7); force (-1.327, -2.536, -0.648)
C6: at (-149.9, -192.3, -174.5); force (2.726, 4.880, 6.293)
C7: at (-185.0, -298.7, -90.9); force (-3.165, -4.599, -11.997)
C8: at (-172.2, -303.1, 36.4); force (2.669, 0.604, 12.533)
C9: at (-109.4, -188.7, 105.3); force (-2.224, -3.439, 0.701)
C10: at (97.4, 109.5, 27.3); force (1.128, -2.894, 1.061)
C11: at (223.6, 36.3, 32.9); force (-3.362, 2.553, 0.572)
C12: at (328.7, 85.9, -32.3); force (3.851, 1.955, -4.323)
N13: at (331.4, 194.7, -122.6); force (-2.390, -1.759, 3.681)
C14: at (215.8, 256.3, -117.8); force (-3.714, 2.067, -1.176)
C15: at (91.4, 222.4, -50.3); force (2.648, -1.279, 0.360)
H16: at (-212.9, 92.1, 178.6); force (0.185, 0.745, -0.034)
H17: at (-167.5, 180.4, 23.4); force (0.832, -0.510, 3.755)
H18: at (14.7, 14.9, 196.6); force (2.407, -1.619, 5.286)
H19: at (-61.9, 7.4, -166.4); force (-0.019, -0.035, 0.278)
H20: at (-161.2, -186.5, -277.5); force (-0.455, -0.553, -2.497)
H21: at (-226.4, -390.5, -149.8); force (0.966, 2.459, 2.163)
H22: at (-197.9, -392.9, 104.4); force (0.527, 2.459, -2.460)
H23: at (-96.3, -191.3, 214.4); force (-0.110, -0.195, -0.817)
H24: at (237.5, -47.0, 97.4); force (-0.273, -0.953, 0.569)
H25: at (427.0, 43.0, -32.7); force (0.262, -1.056, 0.784)
H26: at (200.8, 345.5, -176.7); force (0.983, 0.360, -0.657)
H27: at (0.6, 282.6, -57.8); force (0.977, -0.044, -0.226)

CC(=O)C[C@@H](Nc1ccc([N+](=O)[O-])cc1)C(=O)O:

Energy above the relaxed shape: 38 zJ

C1: at (-25.5, -160.0, 361.5); force (-0.044, 0.011, 0.068)
C2: at (-115.8, -75.6, 276.8); force (0.135, -0.283, 0.123)
O3: at (-181.4, 15.5, 324.3); force (-0.006, 0.042, -0.019)
C4: at (-121.6, -108.2, 129.5); force (0.214, 1.321, 0.141)
C5: at (-163.7, 15.3, 42.0); force (-3.259, -7.601, -3.990)
N6: at (-118.5, -10.9, -95.1); force (0.383, 0.851, 1.365)
C7: at (7.5, 25.6, -134.7); force (-0.029, -0.007, -0.142)
C8: at (106.5, 64.6, -43.1); force (0.049, 0.019, -0.076)
C9: at (233.8, 97.8, -87.2); force (0.014, 0.000, 0.115)
C10: at (262.8, 92.1, -222.3); force (-0.057, -0.044, -0.106)
N11: at (396.7, 126.3, -268.1); force (0.011, 0.021, -0.039)
O12: at (479.5, 158.1, -183.8); force (0.022, 0.006, 0.025)
O13: at (418.8, 121.2, -388.4); force (-0.011, -0.006, 0.023)
C14: at (166.4, 54.2, -315.4); force (0.018, -0.002, 0.090)
C15: at (39.9, 21.1, -271.4); force (0.104, 0.003, -0.101)
C16: at (-319.2, 19.0, 31.2); force (0.663, 1.036, 0.408)
O17: at (-379.0, 6.1, -72.4); force (0.347, -0.264, 0.205)
O18: at (-380.9, 43.2, 146.0); force (-0.210, -0.129, 0.091)
H19: at (-40.3, -137.2, 466.6); force (0.008, -0.008, -0.003)
H20: at (-44.4, -265.7, 342.4); force (0.005, 0.022, -0.002)
H21: at (78.1, -140.5, 333.7); force (0.014, 0.006, -0.006)
H22: at (-23.0, -141.5, 96.9); force (-0.004, 0.020, -0.017)
H23: at (-187.7, -194.4, 116.7); force (-0.177, 0.285, -0.238)
H24: at (-130.0, 102.0, 81.2); force (1.922, 4.601, 1.962)
H25: at (-192.1, -12.6, -164.3); force (-0.066, 0.113, 0.226)
H26: at (85.0, 70.4, 62.6); force (0.017, 0.006, -0.011)
H27: at (310.6, 128.3, -17.7); force (-0.030, -0.013, -0.034)
H28: at (191.8, 51.3, -420.1); force (0.009, 0.004, -0.032)
H29: at (-35.8, -8.7, -342.6); force (-0.007, 0.005, 0.007)
H30: at (-315.2, 50.3, 218.5); force (-0.037, -0.016, -0.031)

C=CC/C=C(/O)COC:

Energy above the relaxed shape: 1185 zJ

C1: at (-223.1, 17.2, -150.5); force (-15.489, -10.874, 13.187)
C2: at (-128.0, 70.7, -187.9); force (22.330, 18.338, -16.053)
C3: at (-14.8, 149.4, -126.7); force (-4.555, 3.263, 7.774)
C4: at (-18.7, 146.0, 37.9); force (6.357, -6.495, -9.700)
C5: at (62.9, 57.1, 95.3); force (-10.328, 9.813, 9.736)
O6: at (53.7, 59.4, 241.6); force (-13.491, 31.083, -13.894)
C7: at (164.8, -12.1, 53.6); force (7.349, -12.214, 0.383)
O8: at (157.9, -158.8, 136.6); force (-1.452, 2.794, -1.380)
C9: at (41.0, -219.8, 85.3); force (-2.418, -2.453, 13.304)
H10: at (-209.1, -1.3, -43.0); force (-2.142, -0.690, 0.032)
H11: at (-307.9, -1.3, -202.2); force (-3.699, -1.778, -2.144)
H12: at (-112.6, 117.4, -299.9); force (-1.724, -2.879, 2.848)
H13: at (72.4, 108.8, -161.5); force (3.996, -0.648, -1.268)
H14: at (-26.0, 264.0, -145.4); force (0.376, -3.570, -0.715)
H15: at (-83.5, 198.3, 88.9); force (-5.134, 4.208, 3.990)
H16: at (82.9, -6.8, 264.0); force (13.946, -31.453, 11.110)
H17: at (260.1, 3.4, 93.2); force (2.483, 1.830, -0.066)
H18: at (156.7, -66.0, -33.8); force (0.699, 0.444, -4.294)
H19: at (-56.8, -172.7, 113.6); force (1.408, 0.722, -0.666)
H20: at (47.4, -233.2, -10.0); force (0.387, -1.907, -9.392)
H21: at (26.6, -319.1, 149.0); force (1.104, 2.466, -2.787)